# Electron affinities of radicals, calculated (gas phase, 298.15 K, ±1.8 kJ/mol)

radical: anion, electron affinity (kJ/mol)
- CCC(=O)[CH]N: CCC(=O)[CH-]N, 107
- CNC(=O)[CH]N(C)C: CNC(=O)[CH-]N(C)C, 110
- CCC(=O)C[NH]: CCC(=O)C[NH-], 121
- C[CH]C(=O)CN: C[CH-]C(=O)CN, 172
- [S]CC=Cc1cccs1: [S-]CC=Cc1cccs1, 223
- C[N]C(=O)CN(C)C: C[N-]C(=O)CN(C)C, 262
- BrC1=CC=N[N]1: Brc1ccn[n-]1, 317
- C=CCOP([O])(=O)OC: C=CCOP(=O)([O-])OC, 415